## Isomers of C4H5NO4, calculated (gas phase, 298.15 K, ±0.4 kcal/mol)

isomer	relative enthalpy (kcal/mol)
NC(=O)C(=O)C(=O)CO	0.0
N#CCOC(=O)C(O)O	4.1
O=C1OCC[C@H]1[N+](=O)[O-]	53.7
O=C(O)/C=C\C[N+](=O)[O-]	54.8
CC(=O)C(=O)C[N+](=O)[O-]	64.6
O=C/C=C/[C@H](O)[N+](=O)[O-]	75.3